## Effects of one substituent (computed, gas phase, 298.15 K, ±0.5 kcal/mol)

### Bond dissociation enthalpy

substituent: molecule, product, bond dissociation enthalpy (kcal/mol)
- aminomethyl: NCCc1cccc(S)c1, NCCc1c[c]cc(S)c1 + [H], 112.5
- propargyl: C#CCCc1cccc(S)c1, C#CCCc1c[c]cc(S)c1 + [H], 112.5
- hydroxy: OCc1cccc(S)c1, OCc1c[c]cc(S)c1 + [H], 112.6
- carbamoyl: NC(=O)Cc1cccc(S)c1, NC(=O)Cc1c[c]cc(S)c1 + [H], 112.8
- chloro: Sc1cccc(CCl)c1, Sc1c[c]cc(CCl)c1 + [H], 112.8

### Deprotonation enthalpy

substituent: molecule, product, deprotonation enthalpy (kcal/mol)
- methylsulfonyl: CS(=O)(=O)CC([SiH3])CO, CS(=O)(=O)CC([SiH3])C[O-], 355.3
- aminomethyl: NCCC([SiH3])CO, NCCC([SiH3])C[O-], 364.1
- propynyl: CC#CCC([SiH3])CO, CC#CCC([SiH3])C[O-], 367.6
- methoxy: COCC([SiH3])CO, COCC([SiH3])C[O-], 370.3
- H: CC([SiH3])CO, CC([SiH3])C[O-], 370.9

### Hydrogenation of the C#C bond to C=C with [H][H]

substituent: molecule, product, reaction enthalpy (kcal/mol)
- hydroxy: OCC#CCS, OCC=CCS, -43.1
- methylthio: CSCC#CCS, CSCC=CCS, -42.8
- acetyl: CC(=O)CC#CCS, CC(=O)CC=CCS, -41.6
- isopropyl: CC(C)CC#CCS, CC(C)CC=CCS, -40.6
- tert-butyl: CC(C)(C)CC#CCS, CC(C)(C)CC=CCS, -39.9